# Car of single atoms of C and F, C13F12, calculated

Start (Å):
C -3.57 -0.04 0.05
F -2.10 -0.00 -0.01
C -0.64 0.03 -0.05
F 1.00 -0.05 0.02
C 2.35 0.12 0.11
F 4.02 0.07 -0.04
C 5.07 0.26 -0.06
F 5.06 1.82 -0.03
C 3.77 1.99 0.08
F 2.47 2.20 -0.04
C 1.69 3.53 0.02
F 0.60 4.07 0.06
C -0.85 4.04 -0.01
F -2.22 3.58 0.05
C -2.91 2.40 -0.04
F -4.23 2.04 -0.11
C -5.03 1.55 -0.01
F -1.52 -1.46 -0.04
C -4.40 -1.64 0.04
F -3.73 -2.63 0.01
C -2.28 -2.64 0.03
F 4.43 -1.48 -0.04
C 1.63 -1.55 0.01
F 2.42 -2.72 -0.03
C 3.79 -2.68 0.04

Relaxed: 2 C3F2, C2F2, C2F, 2 CF2 (difluorocarbene) and CF
Energy released: 7943 kJ/mol, ±2%

Relaxed positions (Å):
C (-5.51, 0.03, 0.38); F (-2.24, 0.97, 0.58); C (-1.91, 2.22, 0.66); F (0.73, 0.43, -0.39); C (1.77, -0.26, -0.19); F (5.77, -0.69, -0.41); C (5.22, 0.47, -0.49); F (5.69, 0.99, -1.58); C (2.73, 2.99, -0.95); F (2.97, 2.29, -2.01); C (2.49, 3.64, 0.01); F (2.25, 4.34, 1.06); C (-0.84, 3.13, 0.58); F (-2.97, 4.48, 1.08); C (-2.17, 3.50, 0.84); F (-5.01, 2.21, 0.37); C (-5.91, 1.32, -0.06); F (-0.98, -2.11, 0.15); C (-5.45, -1.16, 0.59); F (-5.34, -2.39, 0.83); C (-2.23, -2.03, 0.36); F (5.32, -3.64, -0.74); C (2.49, -1.31, -0.15); F (3.51, -4.59, -0.61); C (4.41, -4.01, 0.11)

Heated to 2200 K, 1.5 ps at each temperature: C3F3, 2 C3F2, C2F2, CF2 and CF

---

# Fish of single atoms of C and H, C7H8

Start (Å):
H (2.75, 0.05, -0.02); C (1.97, 0.40, 0.13); H (1.02, 0.87, -0.04); C (0.06, 1.45, -0.04); H (-0.69, 0.94, -0.04); C (-1.29, 0.17, -0.11); H (-2.11, -0.37, -0.02); C (-2.81, -0.96, -0.06); H (-2.79, 0.02, -0.01); C (-2.78, 1.07, -0.03); H (-2.09, 0.42, 0.11); C (-0.59, -0.76, -0.07); H (0.17, -1.29, -0.02); C (0.98, -1.00, -0.05); H (1.90, -0.35, 0.02)

Relaxed: C5H5 and C2H3
Energy released: 5616 kJ/mol, ±2%

Relaxed positions (Å):
H (3.30, 0.16, -0.07); C (2.26, 0.39, -0.22); H (2.69, 2.14, -1.37); C (1.94, 1.50, -0.95); H (0.90, 1.78, -1.12); C (-0.84, 0.62, -0.42); H (-3.44, -0.72, -0.88); C (-3.85, -0.95, 0.10); H (-4.40, -1.88, 0.20); C (-3.69, -0.13, 1.11); H (-3.21, 0.83, 1.27); C (-0.09, -0.28, 0.19); H (-0.81, -0.97, 0.65); C (1.31, -0.48, 0.34); H (1.64, -1.34, 0.91)

---

# Ladder of single atoms of Cl, Na and O, Na5Cl5O6

Start (Å):
O 0.01 0.02 -0.01
Cl 0.00 4.23 -0.11
O -0.01 6.47 0.09
Na -0.00 8.54 -0.04
Cl -0.03 10.72 -0.14
O 0.06 12.92 -0.02
Na 4.72 -0.11 -0.03
Cl 4.44 2.15 -0.00
O 4.50 4.29 -0.02
Na 4.56 6.49 0.03
Cl 4.50 8.69 -0.09
O 4.57 10.81 -0.00
Na 4.53 13.06 -0.08
Cl 2.38 2.47 -0.01
O 2.40 6.75 -0.01
Na 2.37 10.97 -0.02

Relaxed: Na5Cl5O6
Energy released: 14.0 eV, ±2%

Relaxed positions (Å):
O 1.40 1.68 1.24
Cl 1.12 5.17 -1.89
O 0.24 5.43 -0.07
Na 0.77 7.80 -0.25
Cl 0.05 10.23 0.22
O 1.43 9.85 -1.86
Na 3.32 1.70 -0.05
Cl 5.56 3.11 0.54
O 4.26 3.58 -0.44
Na 3.42 5.61 -0.27
Cl 3.39 8.18 -0.30
O 4.03 12.39 0.45
Na 5.15 14.10 0.13
Cl 1.09 3.23 1.12
O 1.10 5.73 0.88
Na 2.66 10.68 0.10

Heated to 2200 K, 1.5 ps at each temperature: Na4Cl3O2, ClO2, O2 and NaCl

---

# Pair of linked rings of single atoms of N, N24

Start (Å):
N (2.56, -0.02, -0.02); N (2.10, 1.37, 0.06); N (1.28, 2.05, 0.06); N (-0.01, 2.52, -0.09); N (-1.39, 2.33, -0.05); N (-2.14, 1.29, 0.02); N (-2.52, -0.09, -0.07); N (-2.18, -1.25, 0.08); N (-1.30, -2.37, -0.04); N (-0.05, -2.49, 0.04); N (1.23, -2.24, 0.04); N (2.17, -1.25, 0.02); N (5.34, 0.08, -0.00); N (4.80, -0.05, 1.26); N (3.91, -0.01, 2.13); N (2.77, -0.14, 2.51); N (1.24, -0.02, 2.29); N (0.39, 0.06, 1.30); N (0.06, 0.06, 0.06); N (0.49, -0.00, -1.28); N (1.39, -0.08, -2.33); N (2.49, 0.13, -2.58); N (3.84, -0.05, -2.20); N (4.77, 0.07, -1.22)

Relaxed: 2 N6 and 6 N2 (nitrogen)
Energy released: 1069 kcal/mol, ±2%

Relaxed positions (Å):
N 3.07 -1.20 0.49
N 1.43 1.44 1.27
N 1.54 2.35 0.43
N 1.77 3.22 -0.26
N -1.59 3.33 0.28
N -2.64 3.29 0.58
N -3.29 -0.06 -0.50
N -2.73 -0.34 0.41
N -1.35 -4.17 -0.06
N -1.03 -3.13 -0.19
N 2.27 -3.34 -0.16
N 2.66 -2.35 0.22
N 5.64 1.60 -1.03
N 4.46 0.84 2.52
N 3.92 -0.09 2.15
N 3.33 -1.15 1.91
N 0.06 -1.28 2.25
N 0.21 -0.33 1.65
N 0.24 0.68 0.93
N 0.11 -0.21 -2.38
N 0.86 -0.91 -1.99
N 3.30 0.03 -4.11
N 4.36 0.03 -3.82
N 4.63 1.69 -0.61

Heated to 2200 K, 1.5 ps at each temperature: 12 N2

---

# Snake of single atoms of S, S12

Start (Å):
S 0.05 0.08 -0.03
S 1.24 1.89 -0.01
S 2.86 2.95 -0.15
S 4.58 1.55 -0.04
S 5.82 -0.27 -0.01
S 7.03 -2.08 -0.07
S 8.79 -2.80 0.04
S 10.28 -1.15 -0.11
S 11.44 0.65 0.08
S 12.67 2.40 0.04
S 14.69 2.57 0.07
S 16.05 1.01 -0.05

Relaxed: 3 S4
Energy released: 678 kJ/mol, ±2%

Relaxed positions (Å):
S 4.17 1.08 0.09
S 3.34 2.79 -0.03
S 4.98 4.17 -0.12
S 6.53 3.07 -0.04
S 6.80 -1.24 0.18
S 6.61 -3.13 0.01
S 8.61 -3.85 -0.23
S 9.69 -2.29 -0.17
S 9.48 1.11 0.25
S 10.46 2.74 0.21
S 12.48 2.12 -0.13
S 12.40 0.23 -0.24

---

# Star of single atoms of C, H and S, C4H8S8

Start (Å):
C (-0.15, 5.16, 0.01); S (-0.39, 3.74, -0.10); S (-0.94, 2.17, -0.03); C (-1.38, 0.91, 0.11); S (-1.87, -0.52, -0.00); S (-2.68, -3.45, -0.01); S (-1.41, -2.95, 0.03); H (-0.18, -2.03, 0.04); H (0.99, -1.16, -0.01); H (2.14, -0.25, 0.10); H (3.37, 0.57, -0.02); H (4.67, 1.49, 0.04); H (2.15, 1.58, -0.06); C (0.77, 1.67, 0.04); H (-2.18, 1.50, -0.01); S (-3.69, 1.65, 0.08); H (-3.35, 0.46, 0.04); C (1.38, -2.90, -0.08); S (2.44, -3.74, 0.04); S (2.20, -1.89, 0.10)

Relaxed: C2H2S2, CH2S2, H2S, CS, S2 and H2
Energy released: 53.4 eV, ±2%

Relaxed positions (Å):
C 1.15 6.60 -0.22
S 0.05 5.61 -0.64
S -0.41 1.92 -0.09
C -1.37 0.58 -0.00
S -1.39 -0.97 -0.31
S -3.17 -4.51 0.05
S -1.39 -5.16 0.12
H 0.41 -2.92 0.78
H 1.22 -0.76 1.44
H 1.22 0.42 -1.11
H 5.63 1.90 0.05
H 5.42 1.19 -0.05
H 1.82 2.21 -0.90
C 1.07 1.44 -0.78
H -3.82 1.23 0.01
S -5.08 1.65 -0.19
H -5.55 0.39 -0.15
C 1.49 -2.98 0.77
S 2.27 -4.35 0.37
S 2.31 -1.49 1.16

Heated to 2200 K, 1.5 ps at each temperature: CH2S2, CH2S, H2S (hydrogen sulfide), 2 CS, S2 and H2